**Vibrations (calculated, gas phase, harmonic)**

C=CCc1ccc(S)[nH]1, C7H9NS

Harmonic vibrations (cm^-1): 48, 74, 125, 187, 212, 250, 331, 380, 419, 471, 530, 598, 626, 660, 768, 793, 858, 913, 941, 950, 956, 973, 1007, 1024, 1057, 1121, 1156, 1231, 1258, 1287, 1314, 1328, 1419, 1454, 1462, 1484, 1500, 1612, 1691, 2663, 3032, 3085, 3142, 3157, 3238, 3246, 3265, 3655
Zero-point energy: 376.5 kJ/mol
Entropy at 298.15 K (vibrations below 60 cm^-1 counted as 60): 400.3 J/(mol K)
Rotational constants (GHz): 2.650, 0.781, 0.622

CC(=O)N[C@H]1CCCC[C@@H]1NC(C)=O, C10H18N2O2

Harmonic vibrations (cm^-1): 40, 51, 58, 73, 88, 94, 106, 130, 200, 221, 254, 290, 331, 358, 393, 431, 444, 455, 472, 533, 557, 566, 628, 650, 664, 683, 809, 859, 873, 915, 946, 950, 983, 994, 1015, 1023, 1061, 1062, 1069, 1078, 1122, 1137, 1149, 1171, 1194, 1240, 1265, 1277, 1292, 1305, 1328, 1352, 1357, 1376, 1385, 1389, 1401, 1405, 1412, 1418, 1479, 1482, 1491, 1493, 1495, 1496, 1497, 1509, 1556, 1569, 1722, 1734, 3008, 3019, 3024, 3029, 3033, 3053, 3056, 3058, 3079, 3084, 3088, 3106, 3136, 3141, 3152, 3153, 3551, 3643
Zero-point energy: 737.6 kJ/mol
Entropy at 298.15 K (vibrations below 60 cm^-1 counted as 60): 518.5 J/(mol K)
Rotational constants (GHz): 0.708, 0.620, 0.368

CC(=O)N[C@@H]1CCCC[C@@H]1NC(C)=O, C10H18N2O2

Harmonic vibrations (cm^-1): 50, 61, 66, 82, 98, 101, 104, 139, 201, 230, 253, 274, 320, 359, 384, 439, 455, 470, 495, 572, 576, 607, 633, 648, 680, 694, 808, 841, 863, 909, 919, 961, 980, 988, 1013, 1034, 1047, 1051, 1062, 1062, 1094, 1101, 1161, 1172, 1182, 1241, 1268, 1282, 1292, 1306, 1334, 1351, 1365, 1373, 1381, 1388, 1391, 1408, 1412, 1427, 1476, 1483, 1488, 1495, 1496, 1497, 1499, 1510, 1553, 1572, 1726, 1734, 3007, 3018, 3027, 3036, 3041, 3056, 3056, 3070, 3079, 3086, 3090, 3116, 3134, 3137, 3151, 3160, 3524, 3648
Zero-point energy: 738.3 kJ/mol
Entropy at 298.15 K (vibrations below 60 cm^-1 counted as 60): 513.6 J/(mol K)
Rotational constants (GHz): 0.739, 0.606, 0.374